Isomers (computed, gas phase, 298.15 K):

**C18H33N3O3 (±0.3 kcal/mol)**

isomer: relative enthalpy (kcal/mol)
O=C(OC[C@@H](O)[C@@H]1NCC[C@H]2CNCNC[C@@H]21)C1CCCCCC1: 0.0
O=C(OC[C@@H](O)[C@@H]1NCC[C@H]2CNCNC[C@H]21)C1CCCCCC1: 0.2
O=C(OC[C@@H](O)[C@@H]1NCC[C@@H]2CNCNC[C@@H]21)C1CCCCCC1: 0.5
O=C(OC[C@@H](O)[C@H]1NCC[C@@H]2CNCNC[C@@H]21)C1CCCCCC1: 1.7

**C5H9F2N (±0.18 kcal/mol)**

NC[C@@H]1C[C@H]1C(F)F: 0.0
NC[C@@H]1C[C@@H]1C(F)F: 0.9

**C6H9N3O2 (±0.2 kcal/mol)**

CN(C)c1conc1/C=N/O: 0.0
CN(C)c1conc1/C=N\O: 1.7

**C11H11NO2S (±0.2 kcal/mol)**

O=C1NC(=O)[C@@H](C2CC2)[C@@H]1c1cccs1: 0.0
O=C1NC(=O)[C@@H](C2CC2)[C@H]1c1cccs1: 0.7

**C14H14O (±0.2 kcal/mol)**

CC#C/C=C\c1cccc(CC(C)=O)c1: 0.0
CC#C/C=C/c1cccc(CC(C)=O)c1: 1.5

**C4H8Cl2OS (±0.4 kcal/mol)**

C[S@@](=O)C[C@H](Cl)CCl: 0.0
C[S@@](=O)[C@@H](Cl)CCCl: 0.0

**C5H8BCl (±0.3 kcal/mol)**

CC#CCBCCl: 0.0
C#CCBCCCl: 2.6

**C14H25NO3S (±0.3 kcal/mol)**

CN[C@@]12[C@H](CC[C@@H]3O[C@@H](OC)S[C@H]31)CC[C@]2(C)OC: 0.0
CN[C@@]12[C@@H](CC[C@@H]3O[C@@H](OC)S[C@@H]31)CC[C@@]2(C)OC: 0.9
CN[C@@]12[C@@H](CC[C@H]3O[C@@H](OC)S[C@@H]31)CC[C@]2(C)OC: 2.1
CN[C@@]12[C@@H](CC[C@H]3O[C@@H](OC)S[C@@H]31)CC[C@@]2(C)OC: 2.2